## Heats of reaction (computed, gas phase, 298.15 K, ±0.8 kcal/mol)

reaction	type	reaction enthalpy (kcal/mol)
COC(=O)C(N)(C#N)CC(F)F + water, O ⇌ N#CC(N)(CC(F)F)C(=O)O + methanol, CO	reverse of the esterification with methanol	6.3
N#CC(N)(CC(F)F)c1ccc([N+](=O)[O-])cc1Cl + hydrogen chloride, Cl ⇌ N#CC(N)(CC(F)F)c1ccc([N+](=O)[O-])cc1 + chlorine, ClCl	reverse of the chlorination of the aromatic ring	23.6